**Conformers (calculated, gas phase, atoms numbered as in the SMILES, hydrogens last, from a machine-learned potential, ±0.1 kcal/mol)**

NN[C@]12CCCC[C@@H]1CCC[C@@H]2F

| conformer | shape | energy above the lowest (kcal/mol) |
| --- | --- | --- |
| 1 | H14-N1-N2-C3 89°; N1-N2-C3-C4 -58°; N2 on C3 axial; C12 on C3 equatorial; C9 on C8 equatorial; N2 on C3 axial; C4 on C3 equatorial; C7 on C8 equatorial; F13 on C12 equatorial | 0.00 |
| 2 | H14-N1-N2-C3 -79°; N1-N2-C3-C4 -49°; N2 on C3 axial; C12 on C3 equatorial; C9 on C8 equatorial; N2 on C3 axial; C4 on C3 equatorial; C7 on C8 equatorial; F13 on C12 equatorial | 1.15 |
| 3 | H14-N1-N2-C3 -89°; N1-N2-C3-C4 55°; N2 on C3 axial; C12 on C3 equatorial; C9 on C8 equatorial; N2 on C3 axial; C4 on C3 equatorial; C7 on C8 equatorial; F13 on C12 equatorial | 3.79 |
| 4 | H14-N1-N2-C3 -32°; N1-N2-C3-C4 63°; N2 on C3 axial; C12 on C3 equatorial; C9 on C8 equatorial; N2 on C3 axial; C4 on C3 equatorial; C7 on C8 equatorial; F13 on C12 equatorial | 5.52 |

NN[C@]12CCCCC[C@H]1C[C@@H](Cl)CC2

| conformer | shape | energy above the lowest (kcal/mol) |
| --- | --- | --- |
| 1 | H15-N1-N2-C3 -153°; N1-N2-C3-C4 -56°; N2 on C3 axial; C4 on C3 equatorial; C8 on C9 axial; Cl12 on C11 axial | 0.00 |
| 2 | H15-N1-N2-C3 -90°; N1-N2-C3-C4 -61° | 0.66 |
| 3 | H15-N1-N2-C3 85°; N1-N2-C3-C4 -63° | 0.89 |
| 4 | H15-N1-N2-C3 92°; N1-N2-C3-C4 -62°; N2 on C3 axial; C4 on C3 equatorial; C8 on C9 axial; Cl12 on C11 axial | 1.46 |
| 5 | H15-N1-N2-C3 155°; N1-N2-C3-C4 60° | 1.74 |

NN[C@]12CCCCC[C@@H]1C[C@@H](Cl)CC2

| conformer | shape | energy above the lowest (kcal/mol) |
| --- | --- | --- |
| 1 | H15-N1-N2-C3 87°; N1-N2-C3-C4 -52°; N2 on C3 axial; C4 on C3 equatorial; C8 on C9 equatorial; Cl12 on C11 axial | 0.00 |
| 2 | H15-N1-N2-C3 -85°; N1-N2-C3-C4 -50°; N2 on C3 axial; C4 on C3 equatorial; C8 on C9 equatorial; Cl12 on C11 axial | 0.07 |
| 3 | H15-N1-N2-C3 -31°; N1-N2-C3-C4 -66°; N2 on C3 axial; C4 on C3 equatorial; C8 on C9 equatorial; Cl12 on C11 axial | 1.35 |
| 4 | H15-N1-N2-C3 152°; N1-N2-C3-C4 -67°; N2 on C3 axial; C4 on C3 equatorial; C8 on C9 equatorial; Cl12 on C11 axial | 1.39 |
| 5 | H15-N1-N2-C3 85°; N1-N2-C3-C4 -62°; N2 on C3 axial; C4 on C3 equatorial; C8 on C9 equatorial; Cl12 on C11 axial | 2.97 |

NN[C@]12CCCCN[C@H]1C[C@H]2CCO

| conformer | shape | energy above the lowest (kcal/mol) |
| --- | --- | --- |
| 1 | H15-N1-N2-C3 85°; N1-N2-C3-C4 -53°; C10-C11-C12-C13 -170°; C11-C12-C13-O14 -70°; C12-C13-O14-H35 66° | 0.00 |
| 2 | H15-N1-N2-C3 88°; N1-N2-C3-C4 -60°; C10-C11-C12-C13 29°; C11-C12-C13-O14 68°; C12-C13-O14-H35 -70°; hydrogen bond O14-H···N8 1.87 Å | 2.33 |
| 3 | H15-N1-N2-C3 149°; N1-N2-C3-C4 169°; C10-C11-C12-C13 168°; C11-C12-C13-O14 35°; C12-C13-O14-H35 -69° | 3.73 |
| 4 | H15-N1-N2-C3 157°; N1-N2-C3-C4 -68°; C10-C11-C12-C13 -78°; C11-C12-C13-O14 58°; C12-C13-O14-H35 60° | 4.88 |
| 5 | H15-N1-N2-C3 156°; N1-N2-C3-C4 -68°; C10-C11-C12-C13 -76°; C11-C12-C13-O14 63°; C12-C13-O14-H35 176° | 4.99 |

NN[C@]12CCCCN[C@H]1C[C@@H]2CCO

| conformer | shape | energy above the lowest (kcal/mol) |
| --- | --- | --- |
| 1 | H15-N1-N2-C3 32°; N1-N2-C3-C4 67°; C10-C11-C12-C13 -170°; C11-C12-C13-O14 77°; C12-C13-O14-H35 -19° | 0.00 |
| 2 | H15-N1-N2-C3 -152°; N1-N2-C3-C4 -51°; C10-C11-C12-C13 67°; C11-C12-C13-O14 -177°; C12-C13-O14-H35 -55° | 1.64 |
| 3 | H15-N1-N2-C3 33°; N1-N2-C3-C4 -47°; C10-C11-C12-C13 175°; C11-C12-C13-O14 171°; C12-C13-O14-H35 58° | 1.82 |
| 4 | H15-N1-N2-C3 -153°; N1-N2-C3-C4 -51°; C10-C11-C12-C13 73°; C11-C12-C13-O14 -62°; C12-C13-O14-H35 -57° | 2.11 |
| 5 | H15-N1-N2-C3 -178°; N1-N2-C3-C4 -55°; C10-C11-C12-C13 172°; C11-C12-C13-O14 79°; C12-C13-O14-H35 -67° | 3.36 |

NN[C@]12CCCCN[C@@H]1C[C@H]2CCO

| conformer | shape | energy above the lowest (kcal/mol) |
| --- | --- | --- |
| 1 | H15-N1-N2-C3 -90°; N1-N2-C3-C4 -80°; C10-C11-C12-C13 -74°; C11-C12-C13-O14 -60°; C12-C13-O14-H35 -62° | 0.00 |
| 2 | H15-N1-N2-C3 87°; N1-N2-C3-C4 -80°; C10-C11-C12-C13 -75°; C11-C12-C13-O14 178°; C12-C13-O14-H35 61° | 0.18 |
| 3 | H15-N1-N2-C3 80°; N1-N2-C3-C4 178°; C10-C11-C12-C13 -177°; C11-C12-C13-O14 61°; C12-C13-O14-H35 65° | 0.34 |
| 4 | H15-N1-N2-C3 87°; N1-N2-C3-C4 -80°; C10-C11-C12-C13 -175°; C11-C12-C13-O14 180°; C12-C13-O14-H35 63° | 0.48 |
| 5 | H15-N1-N2-C3 -154°; N1-N2-C3-C4 -53°; C10-C11-C12-C13 -78°; C11-C12-C13-O14 179°; C12-C13-O14-H35 179° | 1.20 |